Bond lengths and angles (calculated, isolated molecules, atoms numbered as in the SMILES, hydrogens last)

CC(C)(C)[C@@H]1CCNc2ccc(NO)cc2C1

bond,length (Å)
C1-C2,1.529
C2-C3,1.531
C2-C4,1.531
C2-C5,1.553
C5-C6,1.528
C6-C7,1.522
C7-N8,1.466
N8-C9,1.412
C9:C10,1.392
C10:C11,1.391
C11:C12,1.388
C12-N13,1.419
N13-O14,1.427
C12:C15,1.394
C15:C16,1.390
C16-C17,1.502
C17-C5,1.540
C16:C9,1.402

angle,value (degrees)
C1-C2-C3,109.2
C1-C2-C4,108.8
C1-C2-C5,111.8
C3-C2-C4,107.0
C3-C2-C5,109.4
C4-C2-C5,110.5
C2-C5-C6,113.3
C2-C5-C17,112.1
C6-C5-C17,109.8
C5-C6-C7,114.7
C6-C7-N8,114.4
C7-N8-C9,115.9
N8-C9-C10,121.2
N8-C9-C16,119.6

OC[C@@H]1CCN[C@@]23S[C@@H](Cc4ccccc4)C[C@@H]2C[C@@H]3C1

bond,length (Å)
O1-C2,1.422
C2-C3,1.520
C3-C4,1.541
C4-C5,1.529
C5-N6,1.468
N6-C7,1.429
C7-S8,1.864
S8-C9,1.827
C9-C10,1.529
C10-C11,1.505
C11:C12,1.394
C12:C13,1.391
C13:C14,1.390
C14:C15,1.391
C15:C16,1.390
C9-C17,1.525
C17-C18,1.511
C18-C19,1.553
C19-C20,1.543
C20-C21,1.506
C21-C3,1.551
C18-C7,1.547
C20-C7,1.542
C16:C11,1.396

angle,value (degrees)
O1-C2-C3,109.1
C2-C3-C4,111.7
C2-C3-C21,108.6
C4-C3-C21,116.7
C3-C4-C5,118.8
C4-C5-N6,113.9
C5-N6-C7,112.4
N6-C7-S8,113.0
N6-C7-C18,120.8
N6-C7-C20,114.3
S8-C7-C18,103.5
S8-C7-C20,114.5
C18-C7-C20,88.4
C7-S8-C9,96.3